# Calculated bonds broken and formed (gas phase, 298.15 K, bond dissociation enthalpies in kJ/mol, ±1.8 kJ/mol)

C=CC=NC=O + CCl → C=CC=NC + O=CCl: ΔH 9 kJ/mol
  broken: N-C in C=CC=NC=O 323, C-Cl in CCl 350
  formed: N-C in C=CC=NC 317, C-Cl in O=CCl 347

C=CC=NCC + N → CCN=CC=CN + [H][H]: ΔH 24 kJ/mol
  broken: C-H in C=CC=NCC 467, N-H in N 449
  formed: C-N in CCN=CC=CN 457, H-H in [H][H] 435

C=CC=NCO + S → OCN=CC=CS + [H][H]: ΔH 44 kJ/mol
  broken: C-H in C=CC=NCO 471, S-H in S 380
  formed: C-S in OCN=CC=CS 372, H-H in [H][H] 435

C=CC=NCl + O → C=CC=NO + Cl: ΔH 33 kJ/mol
  broken: N-Cl in C=CC=NCl 233, O-H in O 496
  formed: N-O in C=CC=NO 265, Cl-H in Cl 431